Computed conformers (gas phase, atoms numbered as in the SMILES, hydrogens last, from a machine-learned potential, ±0.1 kcal/mol):

FC(F)(F)CNCCl:

conformer  shape                                                  ΔE (kcal/mol)
1          F1-C2-C5-N6 64°; C2-C5-N6-C7 -166°; C5-N6-C7-Cl8 -61°  0.00
2          F1-C2-C5-N6 179°; C2-C5-N6-C7 -92°; C5-N6-C7-Cl8 -64°  0.39
3          F1-C2-C5-N6 163°; C2-C5-N6-C7 82°; C5-N6-C7-Cl8 -80°   3.03
4          F1-C2-C5-N6 177°; C2-C5-N6-C7 69°; C5-N6-C7-Cl8 152°   4.63
5          F1-C2-C5-N6 -56°; C2-C5-N6-C7 -173°; C5-N6-C7-Cl8 77°  4.86

OC[P@@H]C[C@@H]1CO1:

conformer  shape                                                                                                  ΔE (kcal/mol)
1          H8-O1-C2-P3 79°; O1-C2-P3-C4 -39°; C2-P3-C4-C5 -64°; P3-C4-C5-C6 148°; hydrogen bond O1-H···O7 2.02 Å  0.00
2          H8-O1-C2-P3 -65°; O1-C2-P3-C4 85°; C2-P3-C4-C5 -85°; P3-C4-C5-C6 140°; hydrogen bond O1-H···O7 1.94 Å  1.39
3          H8-O1-C2-P3 -35°; O1-C2-P3-C4 -49°; C2-P3-C4-C5 46°; P3-C4-C5-C6 123°                                  2.73
4          H8-O1-C2-P3 157°; O1-C2-P3-C4 -52°; C2-P3-C4-C5 -80°; P3-C4-C5-C6 143°                                 2.76
5          H8-O1-C2-P3 -63°; O1-C2-P3-C4 -50°; C2-P3-C4-C5 -88°; P3-C4-C5-C6 139°                                 2.82

CC(=O)C/C(O)=C\C(N)=O:

conformer  shape                                                                                                                       ΔE (kcal/mol)
1          C1-C2-C4-C5 141°; C2-C4-C5-O6 47°; C4-C5-O6-H16 -21°; C5-C7-C8-N9 -177°; C7-C8-N9-H18 174°; hydrogen bond O6-H···O3 1.81 Å  0.00
2          C1-C2-C4-C5 135°; C2-C4-C5-O6 50°; C4-C5-O6-H16 -20°; C5-C7-C8-N9 -177°; C7-C8-N9-H18 174°; hydrogen bond O6-H···O3 1.84 Å  0.02
3          C1-C2-C4-C5 180°; C2-C4-C5-O6 0°; C4-C5-O6-H16 0°; C5-C7-C8-N9 -179°; C7-C8-N9-H18 -4°; hydrogen bond O6-H···O3 1.70 Å      0.49

CC#C/C=C/CC(C)C:

conformer  shape                                ΔE (kcal/mol)
1          C4-C5-C6-C7 120°; C5-C6-C7-C8 173°   0.00
2          C4-C5-C6-C7 119°; C5-C6-C7-C8 173°   0.00
3          C4-C5-C6-C7 -112°; C5-C6-C7-C8 -61°  0.46
4          C4-C5-C6-C7 115°; C5-C6-C7-C8 61°    0.69
5          C4-C5-C6-C7 12°; C5-C6-C7-C8 -168°   1.39